# Calculated reaction enthalpies from bond strengths (gas phase, 298.15 K, bond dissociation enthalpies in kcal/mol, ±0.6 kcal/mol)

CC(C)(C)c1ncc(F)c(Cl)n1 + hydrogen sulfide, S -> CC(C)(C)c1ncc(S)c(Cl)n1 + hydrogen fluoride, F; broken C-F in CC(C)(C)c1ncc(F)c(Cl)n1 124.4, S-H in hydrogen sulfide, S 90.9; formed C-S in CC(C)(C)c1ncc(S)c(Cl)n1 90.3, F-H in hydrogen fluoride, F 136.3; ΔH 215.3 - 226.6 = -11.3 kcal/mol